**Electron affinities of radicals, computed (gas phase, 298.15 K, machine-learned potential, ±0.5 kcal/mol)**

{"radical": "C=CC1[CH]C(=O)N(CC)C1", "anion": "C=CC1[CH-]C(=O)N(CC)C1", "electron_affinity_kcal_per_mol": 37.2}